Geometry, computed (isolated molecules, Å, at the energy minimum):

c1ncc(CC[C@@H]2CC[C@@H]3CCCCN[C@H]3C2)nn1, C15H24N4:

Rotational constants (GHz): 0.612, 0.247, 0.202

43
C15H24N4
H 3.453 -0.806 1.926
H -3.980 -1.234 -1.636
H -1.313 -1.226 1.987
C -3.071 -0.767 -1.256
H 0.213 0.416 2.621
H 1.778 2.084 -0.185
H 2.144 -2.529 1.067
H -3.357 -0.088 -0.454
H 3.950 1.500 2.629
C 0.165 -2.425 0.185
C 3.190 1.314 1.866
H -0.386 -0.624 -0.825
H 1.583 2.430 2.815
H 2.298 -0.211 3.101
C 0.183 0.290 1.533
C 1.476 -0.475 1.147
H 3.707 1.353 0.902
H -2.661 -2.445 0.025
N -1.908 0.350 -4.643
C -1.070 -0.524 1.185
N -1.745 1.119 -1.997
H 0.652 -2.721 -0.747
C -2.517 -0.338 -3.695
H 2.701 3.390 1.871
C 2.636 -0.093 2.066
N 0.015 1.614 0.935
H 0.865 3.427 0.479
H -3.090 -1.208 -3.995
H -0.700 2.008 -4.933
C -2.124 -1.852 -0.720
H -0.367 -3.306 0.555
H 1.743 -0.220 0.115
C 1.212 -1.979 1.214
C 2.161 2.442 1.888
C -1.224 1.413 -4.199
H -1.907 0.171 1.107
C -2.438 0.037 -2.347
H -1.868 -2.535 -1.537
H 0.872 -2.221 2.225
C -0.843 -1.307 -0.103
H -0.516 1.539 0.075
C 1.209 2.415 0.696
N -1.120 1.824 -2.943

c1ncc(CC[C@@H]2CC[C@H]3CCCCN[C@@H]3C2)nn1, C15H24N4:

Rotational constants (GHz): 0.828, 0.162, 0.162

43
C15H24N4
C 1.922 0.528 -1.931
N -0.891 -2.007 -4.380
C -1.661 1.270 3.769
C -0.362 1.296 -1.130
H 2.840 -1.884 -3.895
H -0.926 2.076 3.728
C 1.241 0.200 0.451
H -0.494 0.496 5.391
H 2.700 -0.221 -1.750
C 0.975 -0.780 -3.853
H -2.853 1.654 2.025
H -0.377 -1.003 1.171
C -0.200 -0.844 3.736
H 2.361 1.498 -1.681
N 0.672 -0.147 2.791
N -0.340 -0.839 -4.037
H -1.965 0.111 -0.321
C -0.096 -3.057 -4.523
H 1.549 -0.647 2.729
C -1.075 0.098 4.558
C -2.081 0.945 2.334
H -2.233 1.840 -0.206
H -0.838 -1.562 3.202
C 0.115 -0.051 1.445
H 0.846 1.312 -3.648
C 1.564 0.526 -3.422
H 1.995 -0.589 0.548
H 0.320 -0.721 -1.240
H -2.542 -0.048 2.279
H -0.584 -3.981 -4.797
H -2.517 1.660 4.321
H 1.730 1.144 0.712
H 0.068 2.293 -0.978
H 0.421 -1.426 4.417
N 1.236 -3.085 -4.369
C 1.765 -1.926 -4.029
H -0.426 2.000 1.509
C -0.939 1.048 1.323
C -1.470 1.065 -0.109
H -0.779 1.270 -2.137
C 0.749 0.258 -0.992
H -1.884 -0.495 4.993
H 2.466 0.723 -4.005

c1ncc(CC[C@@H]2CC[C@H]3CCCCN[C@H]3C2)nn1, C15H24N4:

Rotational constants (GHz): 0.701, 0.193, 0.177

43
C15H24N4
H 1.279 -3.662 0.595
N 3.530 -1.843 2.177
H -2.190 2.778 -2.583
C -0.519 -1.785 -0.538
C -0.305 1.066 -1.321
N 3.732 -1.243 3.349
H -2.557 3.369 0.391
C 1.325 -2.332 2.889
C -1.699 -0.830 -0.417
C 2.342 -2.389 1.928
N -0.241 1.882 -0.105
C 0.801 -1.038 -0.369
H -0.212 3.868 0.497
H 1.804 0.636 -1.302
H -3.717 3.098 -1.800
H 1.974 -2.443 -1.488
C 0.863 0.086 -1.399
H -3.146 1.200 -0.167
C -1.640 0.321 -1.419
H -0.615 -2.583 0.201
C 2.154 -3.011 0.578
H -2.165 4.597 -0.803
C -2.041 3.540 -0.557
C 2.018 -1.946 -0.515
H -1.706 -0.398 0.587
C -2.720 2.688 -1.631
H -3.703 0.773 -1.767
C 2.731 -1.218 4.220
H 3.024 -3.632 0.366
C -2.868 1.222 -1.224
H 0.867 -0.366 -2.397
H 0.693 1.829 0.281
H 0.354 -2.774 2.697
C -0.555 3.286 -0.359
H -0.221 1.727 -2.194
H -0.523 -2.265 -1.523
H -1.675 -0.102 -2.431
H 2.937 -0.720 5.157
N 1.509 -1.741 4.056
H 2.927 -1.340 -0.506
H -2.641 -1.369 -0.541
H -0.013 3.655 -1.244
H 0.811 -0.589 0.632

C1CO[C@@H]2CCSC[C@@H]2C1, C8H14OS:

Rotational constants (GHz): 2.118, 0.912, 0.761

24
C8H14OS
C 0.585 -2.031 0.255
C 0.664 -0.682 -0.455
H -0.343 2.405 0.136
H -1.184 0.728 1.208
C -1.844 -1.303 1.181
H 1.143 0.521 1.271
H -1.236 -0.788 -1.436
H 0.103 -2.768 -0.391
C -0.728 -0.111 -0.743
H 1.586 -2.396 0.484
H -2.572 0.449 0.159
H 2.065 1.480 -1.483
H -2.509 -1.194 2.036
S -0.304 -1.989 1.827
C 1.534 0.341 0.268
C -1.617 0.033 0.489
C 0.139 2.109 -0.803
O -0.630 1.113 -1.462
H 2.098 2.421 0.007
H 0.126 2.969 -1.468
H -2.295 -2.025 0.497
H 2.543 -0.057 0.388
H 1.120 -0.866 -1.434
C 1.557 1.641 -0.530